Relaxed molecules, calculated positions (Å). Atoms in the order of the SMILES, hydrogens last

atom	x (Å)	y (Å)	z (Å)
C1	1.644	2.890	0.908
C2	1.618	1.676	0.356
C3	2.051	0.439	1.079
C4	1.145	1.484	-1.066
C5	0.021	0.546	-1.142
C6	-0.886	-0.239	-1.127
O7	-1.904	-1.083	-1.149
C8	-1.906	-2.044	-0.144
C9	-3.115	-2.907	-0.288
O10	-1.047	-2.114	0.678
H11	1.992	3.035	1.921
H12	1.316	3.763	0.362
H13	2.874	-0.045	0.548
H14	2.380	0.671	2.090
H15	1.235	-0.283	1.128
H16	0.855	2.443	-1.495
H17	1.969	1.094	-1.670
H18	-3.093	-3.683	0.468
H19	-4.009	-2.297	-0.175
H20	-3.138	-3.346	-1.283

Bonds of each atom but hydrogen, with their lengths:
C1: C2 1.334, H11 1.081, H12 1.081
C2: C1 1.334, C3 1.497, C4 1.511
C3: C2 1.497, H13 1.092, H14 1.088, H15 1.091
C4: C2 1.511, C5 1.466, H16 1.090, H17 1.094
C5: C4 1.466, C6 1.200
C6: C5 1.200, O7 1.323
O7: C6 1.323, C8 1.391
C8: O7 1.391, C9 1.492, O10 1.191
C9: C8 1.492, H18 1.084, H19 1.088, H20 1.088
O10: C8 1.191

Double bonds: C1=C2, C8=O10
Triple bond: C5#C6

SMILES: C=C(C)CC#COC(C)=O

atom	x (Å)	y (Å)	z (Å)
O1	1.340	-2.498	0.717
C2	1.773	-1.963	-0.272
S3	2.920	-2.768	-1.343
C4	1.392	-0.513	-0.668
O5	2.120	0.091	-1.426
C6	0.173	0.099	-0.088
C7	-0.864	-0.643	0.482
C8	-2.000	0.007	0.952
C9	-2.101	1.389	0.866
C10	-1.069	2.133	0.299
C11	0.059	1.491	-0.183
H12	3.115	-1.687	-2.109
H13	-0.788	-1.715	0.560
H14	-2.803	-0.570	1.386
H15	-2.984	1.889	1.239
H16	-1.149	3.208	0.229
H17	0.865	2.048	-0.638

Bonds of each atom but hydrogen, with their lengths:
O1: C2 1.205
C2: O1 1.205, S3 1.764, C4 1.551
S3: C2 1.764, H12 1.339
C4: C2 1.551, O5 1.212, C6 1.482
O5: C4 1.212
C6: C4 1.482, C7 1.397, C11 1.400
C7: C6 1.397, C8 1.391, H13 1.078
C8: C7 1.391, C9 1.388, H14 1.080
C9: C8 1.388, C10 1.393, H15 1.081
C10: C9 1.393, C11 1.385, H16 1.080
C11: C6 1.400, C10 1.385, H17 1.080

Double bonds: O1=C2, C4=O5
Aromatic bonds: C6:C7, C6:C11, C7:C8, C8:C9, C9:C10, C10:C11

SMILES: O=C(S)C(=O)c1ccccc1

atom	x (Å)	y (Å)	z (Å)
N1	2.595	1.205	-1.948
C2	1.957	0.246	-1.855
C3	1.132	-0.953	-1.704
C4	0.433	-0.976	-0.346
Cl5	-0.453	-2.530	-0.235
C6	-0.520	0.188	-0.149
C7	-1.118	0.196	1.227
C8	-1.226	1.430	1.999
O9	-0.190	0.483	2.277
H10	1.764	-1.833	-1.810
H11	0.390	-0.977	-2.501
H12	1.166	-0.991	0.457
H13	-1.308	0.147	-0.904
H14	0.045	1.111	-0.294
H15	-1.799	-0.615	1.458
H16	-1.982	1.515	2.768
H17	-0.885	2.359	1.559

Bonds of each atom but hydrogen, with their lengths:
N1: C2 1.156
C2: N1 1.156, C3 1.463
C3: C2 1.463, C4 1.528, H10 1.089, H11 1.089
C4: C3 1.528, Cl5 1.792, C6 1.517, H12 1.087
Cl5: C4 1.792
C6: C4 1.517, C7 1.500, H13 1.092, H14 1.092
C7: C6 1.500, C8 1.460, O9 1.430, H15 1.084
C8: C7 1.460, O9 1.431, H16 1.082, H17 1.083
O9: C7 1.430, C8 1.431

Triple bond: N1#C2

C4 [C@H]: H12, Cl5, C6 anticlockwise seen from C3

SMILES: N#CC[C@H](Cl)C[C@@H]1CO1